## Bonds broken and formed, calculated (isolated molecules, 298.15 K, bond dissociation enthalpies in kcal/mol, machine-learned potential, ±0.5 kcal/mol)

C=CC(CF)OC#N + hydrogen sulfide, S -> C=CC(S)OC#N + fluoromethane, CF: ΔH 6.7 kcal/mol
  broken: C-C in C=CC(CF)OC#N 77.0, S-H in hydrogen sulfide, S 90.9
  formed: C-S in C=CC(S)OC#N 60.2, C-H in fluoromethane, CF 101.0